## Calculated reaction enthalpies from bond strengths (gas phase, 298.15 K, bond dissociation enthalpies in kcal/mol, from a machine-learned potential, ±0.6 kcal/mol)

CC(C)c1cc(Cc2ccccc2)cc(CO)n1 + S → OCS + CC(C)c1cc(Cc2ccccc2)ccn1
Broken: C-C in CC(C)c1cc(Cc2ccccc2)cc(CO)n1 97.5, S-H in S 90.9
Formed: C-S in OCS 72.8, C-H in CC(C)c1cc(Cc2ccccc2)ccn1 106.6
ΔH = 188.4 - 179.4 = 9.0 kcal/mol

C=C(C1CO1)C(F)(F)F + [H][H] → C=CC1CO1 + FC(F)F
Broken: C-C in C=C(C1CO1)C(F)(F)F 107.0, H-H in [H][H] 104.1
Formed: C-H in C=CC1CO1 109.5, C-H in FC(F)F 106.6
ΔH = 211.1 - 216.1 = -5.0 kcal/mol

CC#CC=CC1CC1 + N → CC#CC=C(N)C1CC1 + [H][H]
Broken: C-H in CC#CC=CC1CC1 109.8, N-H in N 107.2
Formed: C-N in CC#CC=C(N)C1CC1 104.6, H-H in [H][H] 104.1
ΔH = 217.0 - 208.7 = 8.3 kcal/mol

C=C(COC=CS(C)=O)OC(F)(F)F + CCl → C=C(C)OC(F)(F)F + CS(=O)C=COCCl
Broken: C-C in C=C(COC=CS(C)=O)OC(F)(F)F 99.2, C-Cl in CCl 83.6
Formed: C-C in C=C(C)OC(F)(F)F 104.6, C-Cl in CS(=O)C=COCCl 83.1
ΔH = 182.8 - 187.7 = -4.9 kcal/mol

CC(C)CC(N)(C#N)C1CCC1 + CCl → C + CC(C)(Cl)CC(N)(C#N)C1CCC1
Broken: H-C in CC(C)CC(N)(C#N)C1CCC1 94.3, C-Cl in CCl 83.6
Formed: H-C in C 104.7, C-Cl in CC(C)(Cl)CC(N)(C#N)C1CCC1 81.1
ΔH = 177.9 - 185.8 = -7.9 kcal/mol

O=[N+]([O-])C1CCC(Cl)C1 + CCl → C[N+](=O)[O-] + ClC1CCC(Cl)C1
Broken: N-C in O=[N+]([O-])C1CCC(Cl)C1 60.1, C-Cl in CCl 83.6
Formed: N-C in C[N+](=O)[O-] 60.5, C-Cl in ClC1CCC(Cl)C1 81.9
ΔH = 143.7 - 142.4 = 1.3 kcal/mol